**Computed bond strengths of Cc1c(CN)c(Nc2cccnc2)nc2cc(N)cc(CCO)c12 (isolated molecules, 298.15 K, machine-learned potential, ±3 kJ/mol)**

bond	radicals formed	bond dissociation enthalpy (kJ/mol)
C-C	[CH3] + NCc1[c]c2c(CCO)cc(N)cc2nc1Nc1cccnc1	385.2
C-C	Cc1[c]c(Nc2cccnc2)nc2cc(N)cc(CCO)c12 + [CH2]N	392.8
C-N	[CH2]c1c(Nc2cccnc2)nc2cc(N)cc(CCO)c2c1C + [NH2]	312.2
C-N	Cc1c(CN)[c]nc2cc(N)cc(CCO)c12 + [NH]c1cccnc1	380.1
C-N	Cc1c(CN)c([NH])nc2cc(N)cc(CCO)c12 + [c]1cccnc1	405.9
C-N	Cc1c(CN)c(Nc2cccnc2)nc2c[c]cc(CCO)c12 + [NH2]	441.8
C-C	Cc1c(CN)c(Nc2cccnc2)nc2cc(N)c[c]c12 + [CH2]CO	397.2
C-C	[CH2]c1cc(N)cc2nc(Nc3cccnc3)c(CN)c(C)c12 + [CH2]O	306.3
C-O	[CH2]Cc1cc(N)cc2nc(Nc3cccnc3)c(CN)c(C)c12 + [OH]	396.8
C-H	[CH2]c1c(CN)c(Nc2cccnc2)nc2cc(N)cc(CCO)c12 + [H]	377.9
C-H	Cc1c([CH]N)c(Nc2cccnc2)nc2cc(N)cc(CCO)c12 + [H]	353.4
N-H	Cc1c(C[NH])c(Nc2cccnc2)nc2cc(N)cc(CCO)c12 + [H]	428.8
N-H	Cc1c(CN)c([N]c2cccnc2)nc2cc(N)cc(CCO)c12 + [H]	385.0
C-H	Cc1c(CN)c(Nc2[c]ccnc2)nc2cc(N)cc(CCO)c12 + [H]	467.1
C-H	Cc1c(CN)c(Nc2c[c]cnc2)nc2cc(N)cc(CCO)c12 + [H]	470.4
C-H	Cc1c(CN)c(Nc2cc[c]nc2)nc2cc(N)cc(CCO)c12 + [H]	451.8
C-H	Cc1c(CN)c(Nc2[c]nccc2)nc2cc(N)cc(CCO)c12 + [H]	443.5
C-H	Cc1c(CN)c(Nc2cccnc2)nc2[c]c(N)cc(CCO)c12 + [H]	484.3
N-H	Cc1c(CN)c(Nc2cccnc2)nc2cc([NH])cc(CCO)c12 + [H]	384.6
C-H	Cc1c(CN)c(Nc2cccnc2)nc2cc(N)[c]c(CCO)c12 + [H]	472.0
C-H	Cc1c(CN)c(Nc2cccnc2)nc2cc(N)cc([CH]CO)c12 + [H]	373.0
C-H	Cc1c(CN)c(Nc2cccnc2)nc2cc(N)cc(C[CH]O)c12 + [H]	393.8
O-H	Cc1c(CN)c(Nc2cccnc2)nc2cc(N)cc(CC[O])c12 + [H]	446.8